## Reaction thermochemistry, computed (gas phase, 298.15 K, ±2 to 4 kJ/mol)

reaction: heat of reaction (kJ/mol), Gibbs energy of reaction (kJ/mol)
O=C(O)c1cocc1-c1ccccc1 ⇌ c1ccc(-c2ccoc2)cc1 + O=C=O (carbon dioxide): -25, -71
O=C(O)c1cocc1-c1ccccc1 + CO (methanol) ⇌ COC(=O)c1cocc1-c1ccccc1 + O (water): -20, -15
O=C(O)c1cocc1-c1ccccc1 + ClCl (chlorine) ⇌ O=C(O)c1cocc1-c1ccccc1Cl + Cl (hydrogen chloride): -121, -118
O=C(O)c1cocc1-c1ccccc1 + ClCl (chlorine) ⇌ O=C(O)c1c(-c2ccccc2)coc1Cl + Cl (hydrogen chloride): -102, -100
CCOC(C)(C)NS(=O)(=O)c1cnc(OC)s1 + ClCl (chlorine) ⇌ CCOC(C)(C)NS(=O)(=O)c1cnc(OCCl)s1 + Cl (hydrogen chloride): -115, -112
CCOC(C)(C)NS(=O)(=O)c1cnc(OC)s1 + ClCl (chlorine) ⇌ CCOC(C)(C)NS(=O)(=O)c1sc(OC)nc1Cl + Cl (hydrogen chloride): -108, -104
CCOC(C)(C)NS(=O)(=O)c1cnc(OC)s1 + ClCl (chlorine) ⇌ CCOC(C)(CCl)NS(=O)(=O)c1cnc(OC)s1 + Cl (hydrogen chloride): -108, -105
CCOC(C)(C)NS(=O)(=O)c1cnc(OC)s1 + O[N+](=O)[O-] (nitric acid) ⇌ CCOC(C)(C)NS(=O)(=O)c1sc(OC)nc1[N+](=O)[O-] + O (water): -95, -87
FC(F)(F)c1nsc(Oc2ccccc2)n1 + O[N+](=O)[O-] (nitric acid) ⇌ O=[N+]([O-])c1ccccc1Oc1nc(C(F)(F)F)ns1 + O (water): -105, -95
FC(F)(F)c1nsc(Oc2ccccc2)n1 + ClCl (chlorine) ⇌ FC(F)(F)c1nsc(Oc2ccc(Cl)cc2)n1 + Cl (hydrogen chloride): -119, -116
FC(F)(F)c1nsc(Oc2ccccc2)n1 + ClCl (chlorine) ⇌ FC(F)(F)c1nsc(Oc2cccc(Cl)c2)n1 + Cl (hydrogen chloride): -119, -115
COC(=O)c1ncccc1OC(C)=O + ClCl (chlorine) ⇌ CC(=O)Oc1cccnc1C(=O)OCCl + Cl (hydrogen chloride): -116, -114
COC(=O)c1ncccc1OC(C)=O + ClCl (chlorine) ⇌ COC(=O)c1nccc(Cl)c1OC(C)=O + Cl (hydrogen chloride): -114, -112
COC(=O)c1ncccc1OC(C)=O + ClCl (chlorine) ⇌ COC(=O)c1nc(Cl)ccc1OC(C)=O + Cl (hydrogen chloride): -125, -123
COC(=O)c1ncccc1OC(C)=O + O (water) ⇌ CC(=O)O (acetic acid) + COC(=O)c1ncccc1O: -42, -48
N#Cc1c[nH]cn1 + C (methane) ⇌ C#N (hydrogen cyanide) + Cc1c[nH]cn1: 29, 26
N#Cc1c[nH]cn1 + ClCl (chlorine) ⇌ N#Cc1nc[nH]c1Cl + Cl (hydrogen chloride): -102, -101
N#Cc1c[nH]cn1 + O[N+](=O)[O-] (nitric acid) ⇌ N#Cc1c[nH]c([N+](=O)[O-])n1 + O (water): -97, -92
N#Cc1c[nH]cn1 + O (water) ⇌ NC(=O)c1c[nH]cn1: -97, -51
C=CN1CCC(N(C)C)CC1 + O (water) ⇌ CC(O)N1CCC(N(C)C)CC1: -48, 0
C=CN1CCC(N(C)C)CC1 + Br (hydrogen bromide) ⇌ CC(Br)N1CCC(N(C)C)CC1: -87, -42
C=CN1CCC(N(C)C)CC1 + [H][H] (hydrogen) ⇌ CCN1CCC(N(C)C)CC1: -106, -70
C=CN1CCC(N(C)C)CC1 + Cl (hydrogen chloride) ⇌ CC(Cl)N1CCC(N(C)C)CC1: -74, -29
O=[N+]([O-])c1ccc(-c2ncccn2)cc1 + O[N+](=O)[O-] (nitric acid) ⇌ O=[N+]([O-])c1ccc(-c2nccc([N+](=O)[O-])n2)cc1 + O (water): -110, -105
O=[N+]([O-])c1ccc(-c2ncccn2)cc1 + ClCl (chlorine) ⇌ O=[N+]([O-])c1ccc(-c2ncccn2)cc1Cl + Cl (hydrogen chloride): -93, -92
O=[N+]([O-])c1ccc(-c2ncccn2)cc1 + O[N+](=O)[O-] (nitric acid) ⇌ O=[N+]([O-])c1ccc(-c2ncc([N+](=O)[O-])cn2)cc1 + O (water): -107, -101
O=[N+]([O-])c1ccc(-c2ncccn2)cc1 + 3 [H][H] (hydrogen) ⇌ Nc1ccc(-c2ncccn2)cc1 + 2 O (water): -461, -450
CC(C)(C)C1CCCC(O[N+](=O)[O-])C1 + ClCl (chlorine) ⇌ CC(C)(C)C1CCCC(O[N+](=O)[O-])C1Cl + Cl (hydrogen chloride): -118, -113
CC(C)(C)C1CCCC(O[N+](=O)[O-])C1 + C (methane) ⇌ CC (ethane) + CC(C)C1CCCC(O[N+](=O)[O-])C1: 17, 11
CC(C)(C)C1CCCC(O[N+](=O)[O-])C1 + O (water) ⇌ CC(C)(C)C1CCCC(O)C1 + O[N+](=O)[O-] (nitric acid): 28, 21
CC(C)(C)C1CCCC(O[N+](=O)[O-])C1 + C (methane) ⇌ CC(C)C (isobutane) + CC1CCCC(O[N+](=O)[O-])C1: 8, 0